Reaction enthalpies from bond strengths, computed (gas phase, 298.15 K, bond dissociation enthalpies in kJ/mol, machine-learned potential, ±2 kJ/mol):

CCCC=CC(C)=O + Cl (hydrogen chloride) -> CC(=O)C=CCCCl + C (methane); broken C-C in CCCC=CC(C)=O 377, Cl-H in Cl (hydrogen chloride) 431; formed C-Cl in CC(=O)C=CCCCl 356, C-H in C (methane) 438; ΔH 808 - 794 = 14 kJ/mol